# Calculated enthalpies of isomers (gas phase, 298.15 K)

## C15H16O (±1.1 kJ/mol)

isomer,enthalpy above the lowest of these (kJ/mol)
C=CO[C@@H](/C=C\C#CC)c1ccc(C)cc1,0.0
C=CO[C@@H](/C=C/C#CC)c1ccc(C)cc1,3.5

## C16H15BrN3O2P (±1.4 kJ/mol)

isomer,enthalpy above the lowest of these (kJ/mol)
CP(C)c1cc2c(Oc3cc[nH]c3)c(Br)ccc2nc1/C=N\O,0.0
CP(C)c1cc2c(Oc3cc[nH]c3)c(Br)ccc2nc1/C=N/O,1.8

## C11H20S (±0.9 kJ/mol)

isomer,enthalpy above the lowest of these (kJ/mol)
C1CC[C@@H]2CCCC[C@@H]2CSC1,0.0
C1CC[C@@H]2CCCC[C@H]2CSC1,0.0

## C7H11NO (±0.8 kJ/mol)

isomer,enthalpy above the lowest of these (kJ/mol)
CCCO/C=C/CC#N,0.0
CCCO/C=C\CC#N,1.7

## C11H9NS (±1 kJ/mol)

isomer,enthalpy above the lowest of these (kJ/mol)
C(=C\c1cccs1)/c1ccncc1,0.0
C(=C/c1cccs1)/c1ccncc1,16.1

## C14H14N4O3 (±4 kJ/mol)

isomer,enthalpy above the lowest of these (kJ/mol)
CC(=O)c1cc(C(=O)CNC(=O)Nc2ccccc2)[nH]n1,0.0
CCc1ncccc1COc1nc(C)c(OC=O)n1C#N,156.0
CC[C@@H](C(C)=O)C(=O)/C(=N\c1nnco1)c1cccnc1,186.6

## C17H28O2S2Si (±1.3 kJ/mol)

isomer,enthalpy above the lowest of these (kJ/mol)
C#C[C@@H]1SC[C@@]1(SC[Si](C)(C)C)C(=O)O[C@H]1CC[C@@H](CC)C1,0.0
C#C[C@@H]1SC[C@@]1(SC[Si](C)(C)C)C(=O)O[C@@H]1CC[C@@H](CC)C1,2.7
C#C[C@@H]1SC[C@]1(SC[Si](C)(C)C)C(=O)O[C@@H]1CC[C@H](CC)C1,6.9
C#C[C@@H]1SC[C@]1(SC[Si](C)(C)C)C(=O)O[C@@H]1CC[C@@H](CC)C1,11.2

## C9H12NO2PS (±3 kJ/mol)

isomer,enthalpy above the lowest of these (kJ/mol)
CP(C)CSc1cccc([N+](=O)[O-])c1,0.0
CSC[P@@](C)c1cccc([N+](=O)[O-])c1,8.5